# Geometry of C1CC[C@H]2CCC[C@H]3CCC[C@]23CC1, C14H24, computed (isolated molecules, Å, at the energy minimum)

38
C14H24
H -2.867 1.422 2.058
C -0.271 1.320 -0.283
C 0.297 0.117 1.813
H -2.354 0.711 -0.214
H 1.209 -0.440 -2.861
H -1.659 -0.752 2.048
H -1.344 2.281 2.188
C 1.242 -0.980 2.303
H -0.011 -1.378 -3.677
H 2.367 -2.085 0.789
H -2.101 2.433 -0.106
H 0.845 1.672 -2.086
H -1.741 0.071 -2.343
H -0.221 -2.031 0.504
H 0.714 -1.928 2.419
C 1.890 -0.075 0.101
H 0.760 1.078 2.077
H -1.134 0.197 3.427
C 0.191 -0.824 -2.759
H 3.316 -0.843 1.574
H 2.207 -0.387 -0.892
C -1.125 0.157 2.335
H -0.878 0.779 -3.684
H 2.333 0.906 0.292
H -0.585 -2.603 -1.832
C 2.322 -1.074 1.195
H 0.303 2.149 0.153
C -0.746 0.379 -2.677
C -0.337 -1.235 -0.235
H -0.729 2.433 -2.039
H -1.409 -1.048 -0.284
H 1.666 -0.734 3.276
C -1.818 1.393 1.759
H 1.088 -2.293 -1.464
C -0.198 1.507 -1.800
C -1.710 1.471 0.234
C 0.371 0.038 0.273
C 0.117 -1.805 -1.581

Rotational constants (GHz): 0.933, 0.714, 0.508